# Calculated conformers of C[C@]1(/C=N/O)[C@H](Oc2nnno2)CC[C@@H](F)[C@H]1C(F)F (isolated molecules, atoms numbered as in the SMILES, hydrogens last, ±0.1 kcal/mol)

| conformer | shape | relative energy (kcal/mol) |
| --- | --- | --- |
| 1 | C1-C2-C3-N4 -102°; C3-N4-O5-H25 179°; C2-C6-O7-C8 155°; C6-O7-C8-N9 -2°; C15-C17-C18-F19 -57°; C1 on C2 equatorial; C3 on C2 axial; O7 on C6 axial; F16 on C15 axial; C18 on C17 equatorial | 0.00 |
| 2 | C1-C2-C3-N4 90°; C3-N4-O5-H25 -178°; C2-C6-O7-C8 154°; C6-O7-C8-N9 -1°; C15-C17-C18-F19 -58°; C1 on C2 equatorial; C3 on C2 axial; O7 on C6 axial; F16 on C15 axial; C18 on C17 equatorial | 1.90 |
| 3 | C1-C2-C3-N4 -98°; C3-N4-O5-H25 -180°; C2-C6-O7-C8 124°; C6-O7-C8-N9 0°; C15-C17-C18-F19 -156°; C1 on C2 equatorial; C3 on C2 axial; O7 on C6 axial; F16 on C15 axial; C18 on C17 equatorial | 2.20 |
| 4 | C1-C2-C3-N4 -95°; C3-N4-O5-H25 179°; C2-C6-O7-C8 157°; C6-O7-C8-N9 178°; C15-C17-C18-F19 65°; C1 on C2 equatorial; C3 on C2 axial; O7 on C6 axial; F16 on C15 axial; C18 on C17 equatorial | 3.02 |
| 5 | C1-C2-C3-N4 -94°; C3-N4-O5-H25 180°; C2-C6-O7-C8 158°; C6-O7-C8-N9 175°; C15-C17-C18-F19 -154°; C1 on C2 equatorial; C3 on C2 axial; O7 on C6 axial; F16 on C15 axial; C18 on C17 equatorial | 3.81 |